**Computed proton affinities of CS(=O)(=O)c1ccc2ccc(C#N)nc2c1 (isolated molecules, 298.15 K, machine-learned potential, ±0.03 eV)**

ion formed	atom	proton affinity (eV)
CS(=O)(=O)c1ccc2ccc(C#N)[nH+]c2c1	N	9.061
CS(=O)(=[OH+])c1ccc2ccc(C#N)nc2c1	O	8.387
CS(=O)(=O)c1ccc2ccc(C#[NH+])nc2c1	N	8.242